A distorted molecule: calculated positions (Å) and forces (eV/Å, ±0.009); atoms in the order of the SMILES, hydrogens last

C[S@@](=O)C[C@H](O)[C@H](O)C(F)(F)F:

Energy above the relaxed shape: 0.263 eV

atom,x (Å),y (Å),z (Å),Fx (eV/Å),Fy (eV/Å),Fz (eV/Å)
C1,-2.501,1.319,0.720,2.061,-0.095,1.593
S2,-1.568,-0.183,1.206,-0.289,0.745,-0.606
O3,-1.754,-1.119,0.054,0.012,-0.278,0.008
C4,0.101,0.519,1.106,0.515,-0.977,1.264
C5,0.784,0.668,-0.241,0.027,0.231,0.464
O6,0.042,1.470,-1.100,-0.592,0.229,-0.736
C7,1.178,-0.582,-0.981,0.041,-0.634,-1.502
O8,0.153,-1.131,-1.779,-1.287,-0.029,1.512
C9,1.870,-1.626,-0.151,-0.541,-1.510,-0.399
F10,2.831,-1.096,0.563,0.615,0.698,1.125
F11,2.471,-2.553,-0.909,-0.391,0.056,-0.184
F12,1.015,-2.297,0.662,0.480,0.490,-0.200
H13,-2.096,1.676,-0.200,0.055,0.253,-0.507
H14,-3.487,0.995,0.688,-1.803,-0.401,-0.254
H15,-2.354,2.028,1.551,-0.150,-0.095,-0.445
H16,0.703,-0.132,1.794,-0.392,0.542,-0.693
H17,0.051,1.487,1.589,-0.133,0.273,0.066
H18,1.699,1.210,-0.040,0.328,0.057,0.238
H19,-0.358,0.862,-1.742,0.033,0.162,0.030
H20,1.918,-0.287,-1.726,0.249,0.154,0.154
H21,-0.651,-1.275,-1.155,1.164,0.127,-0.927